Computed geometry (gas phase, Å, at the energy minimum)

CCCC(N)CCC, C7H17N:

Rotational constants (GHz): 5.231, 0.734, 0.674

25
CCCC(N)CCC
H 1.669 0.693 -0.442
H -0.427 -1.315 -1.235
H -0.415 -0.376 2.297
H -0.074 -4.083 -0.011
H 0.986 3.283 -2.130
H 0.337 0.927 -1.571
C -0.248 0.134 0.321
N 0.188 0.193 1.718
H 0.108 1.137 2.071
H -0.486 2.833 -0.149
C 1.357 3.389 -1.111
H -0.808 -2.336 1.613
C -1.099 -2.266 0.562
H -2.118 -1.871 0.542
H 1.296 4.442 -0.839
C 0.560 2.515 -0.152
H -1.385 -3.630 -1.093
C -1.078 -3.660 -0.048
H 0.940 2.664 0.861
H -1.289 0.476 0.203
H 0.860 -1.648 -0.081
C -0.174 -1.304 -0.171
H 2.409 3.102 -1.110
C 0.635 1.040 -0.524
H -1.747 -4.339 0.480

CCC[C@H](N)CCc1ccccc1, C12H19N:

Rotational constants (GHz): 1.206, 0.441, 0.393

32
CCC[C@H](N)CCc1ccccc1
H -2.516 0.490 3.176
H -2.506 -2.012 -1.081
C -2.517 -0.055 2.242
C -3.639 -0.028 1.422
H -4.501 -0.723 -0.418
C -0.142 -2.244 0.232
H 1.091 0.725 -2.320
N 2.065 -0.342 0.793
H 3.203 1.877 -0.443
H -0.432 -3.215 -0.174
H 2.368 0.547 1.170
C 1.352 2.958 -0.659
C -3.631 -0.735 0.224
C -1.392 -0.781 1.863
H -0.513 -0.795 2.496
H 2.871 2.402 -2.070
H 2.905 -0.829 0.498
H 2.634 -0.018 -1.936
C -1.371 -1.493 0.665
C 0.659 -1.486 -0.830
H 0.537 3.065 -1.376
H 0.917 2.622 0.282
C -2.505 -1.460 -0.149
H 0.035 -1.330 -1.713
H -4.514 0.535 1.715
H 1.782 3.944 -0.491
C 1.186 -0.136 -0.360
H 0.496 -2.424 1.096
C 1.836 0.610 -1.527
H 0.335 0.448 0.000
C 2.402 1.983 -1.178
H 1.507 -2.102 -1.148

CCC[C@H](N)CN(C)C, C7H18N2:

Rotational constants (GHz): 3.362, 0.713, 0.686

27
CCC[C@H](N)CN(C)C
C 0.395 1.194 -1.292
H 0.939 -3.741 1.701
H 0.944 0.240 1.834
H -2.038 2.533 -1.543
H 2.138 -2.937 0.680
C -1.364 2.979 -0.810
C 1.076 -3.140 0.803
H -0.221 0.772 -2.093
C 0.090 2.683 -1.158
H 0.599 1.784 1.421
N 0.351 -1.889 0.939
N 0.967 0.909 1.073
H 1.615 -1.076 -0.484
H 0.000 -1.465 -1.110
H -1.604 -1.236 1.329
C 0.152 0.390 -0.021
H 0.750 3.120 -0.406
H 0.731 -3.730 -0.061
H -0.922 0.425 0.205
C 0.550 -1.060 -0.243
H -1.518 -2.690 0.316
C -1.057 -2.162 1.166
H -1.552 4.052 -0.792
H -1.635 2.582 0.169
H 0.340 3.174 -2.100
H -1.167 -2.780 2.055
H 1.441 1.067 -1.579